**Calculated reaction enthalpies from bond strengths (gas phase, 298.15 K, bond dissociation enthalpies in kcal/mol, machine-learned potential, ±0.5 kcal/mol)**

C=COCC=CCCl + [H][H] → C=COCC=CC + Cl: ΔH -17.0 kcal/mol
  broken: C-Cl in C=COCC=CCCl 69.6, H-H in [H][H] 104.1
  formed: C-H in C=COCC=CC 87.7, Cl-H in Cl 103.0